Computed tautomers (isolated molecules, 298.15 K, machine-learned potential, ±1.7 kJ/mol)

{"tautomer_a": "CC(=O)OC1CCN=N1", "tautomer_b": "C=C(O)OC1CCN=N1", "delta_h_a_to_b_kj_per_mol": 105, "delta_g_a_to_b_kj_per_mol": 109}
{"tautomer_a": "C=CCc1ccncn1", "tautomer_b": "C=CC=C1C=CNC=N1", "delta_h_a_to_b_kj_per_mol": 50, "delta_g_a_to_b_kj_per_mol": 50}
{"tautomer_a": "C=CCc1ccncn1", "tautomer_b": "C=CC=C1C=CN=CN1", "delta_h_a_to_b_kj_per_mol": 47, "delta_g_a_to_b_kj_per_mol": 48}
{"tautomer_a": "C=CCc1ccncn1", "tautomer_b": "CC=Cc1ccncn1", "delta_h_a_to_b_kj_per_mol": -23, "delta_g_a_to_b_kj_per_mol": -23}
{"tautomer_a": "O=[N+]([O-])CCCF", "tautomer_b": "[O-][N+](O)=CCCF", "delta_h_a_to_b_kj_per_mol": 57, "delta_g_a_to_b_kj_per_mol": 57}
{"tautomer_a": "CCN(C)C(=O)CCl", "tautomer_b": "CCN(C)C(O)=CCl", "delta_h_a_to_b_kj_per_mol": 82, "delta_g_a_to_b_kj_per_mol": 85}